Calculated geometry (gas phase, Å, at the energy minimum)

27
C10H14O3
C -0.90 -0.35 -0.87
O -0.93 -1.54 -1.10
H -0.35 -1.72 1.30
H 0.07 1.21 -4.68
C 0.02 1.49 -2.44
H 2.77 -2.40 3.57
H -2.51 0.17 -3.68
C -0.60 1.40 -3.85
H -1.21 2.27 -4.07
H -0.46 1.25 0.61
H 1.02 -2.76 3.46
H -1.97 1.36 -1.54
C 1.56 -0.70 3.18
C 0.14 -0.21 2.85
O 2.39 0.11 3.52
H -1.00 -0.74 -3.52
C -1.21 0.68 -1.91
H -0.52 -0.70 3.58
H 1.94 -2.42 2.00
H 0.19 2.48 -2.02
C -1.47 0.22 -3.35
C 1.84 -2.17 3.06
C -0.26 -0.65 1.48
C -0.51 0.18 0.47
O 0.08 1.18 3.00
H 0.96 1.45 3.30
H 0.93 0.91 -2.36

Structure: CC(=O)[C@@H](O)/C=C/C(=O)C1CCC1

27
C10H14O3
H 2.61 1.38 -1.01
C 2.49 0.54 0.99
H 2.91 -2.93 0.57
C 3.15 -0.84 0.89
H -4.40 0.87 -1.18
O 4.35 -0.91 1.07
C 2.30 -2.03 0.59
O 3.45 1.49 1.36
H -4.37 -0.90 -1.06
O -0.32 -0.34 1.12
H -2.32 0.63 -2.53
C -3.79 0.01 -0.91
H 4.28 1.00 1.43
C -2.41 0.09 -1.59
C -0.50 0.37 0.14
H -2.84 -0.73 0.92
C 1.89 0.94 -0.33
C -1.88 0.77 -0.30
H 1.80 -1.90 -0.37
H 1.51 -2.11 1.34
H -1.97 -0.91 -1.71
C 0.61 0.87 -0.70
H 0.33 1.26 -1.67
H -1.92 1.86 -0.41
H 1.71 0.46 1.75
H -3.58 0.86 1.18
C -3.09 0.21 0.45

Structure: CC(=O)[C@@H](O)/C=C\C(=O)C1CCC1

23
C8H10N2O3
N 1.89 -1.99 1.08
C -0.11 0.58 -1.23
C 0.77 -1.84 0.34
C -0.27 -0.88 0.90
H -1.02 -1.53 1.36
H -1.70 1.47 -2.35
C -1.49 1.16 0.68
H 1.75 1.34 -1.81
O 0.55 -2.44 -0.69
H -1.83 -0.54 -0.60
H 1.99 -1.50 1.96
H -0.17 1.35 -3.23
H 1.67 0.69 -0.09
C -0.82 0.85 -2.52
C 1.17 0.89 -1.03
H -0.75 1.95 2.49
N -0.73 1.18 1.84
H 2.56 -2.67 0.78
C 0.11 0.10 1.99
O -2.34 1.96 0.40
O 0.93 -0.03 2.86
H -1.16 -0.09 -2.97
C -0.99 -0.02 -0.15

Structure: C=C(C)[C@@H]1C(=O)NC(=O)[C@@H]1C(N)=O